Proton affinities, calculated (gas phase, 298.15 K, from a machine-learned potential, ±0.5 kcal/mol):

C#CCC(=N)N:

| ion formed | atom | proton affinity (kcal/mol) |
| --- | --- | --- |
| C#CCC(N)=[NH2+] | N | 232.2 |

N#Cc1ncccc1C(N)=O:

| ion formed | atom | proton affinity (kcal/mol) |
| --- | --- | --- |
| N#Cc1[nH+]cccc1C(N)=O | N | 205.4 |
| N#Cc1ncccc1C(N)=[OH+] | O | 201.3 |

CC(=O)NC(O)(C#N)CC(F)(F)F:

| ion formed | atom | proton affinity (kcal/mol) |
| --- | --- | --- |
| CC(=[OH+])NC(O)(C#N)CC(F)(F)F | O | 198.2 |
| CC(=O)NC(O)(C#[NH+])CC(F)(F)F | N | 190.2 |